Reaction thermochemistry (computed, gas phase, 298.15 K, ±3 kJ/mol):

{"reaction": "NC(=O)c1cccc(NCO)c1 + O ⇌ N + O=C(O)c1cccc(NCO)c1", "type": "hydrolysis of the C(=O)-N bond", "reaction_enthalpy_kj_per_mol": 3, "delta_g_kj_per_mol": 3}
{"reaction": "NC(=O)c1cccc(NCS)c1 + ClCl ⇌ NC(=O)c1cc(Cl)cc(NCS)c1 + Cl", "type": "chlorination of the aromatic ring", "reaction_enthalpy_kj_per_mol": -116, "delta_g_kj_per_mol": -115}
{"reaction": "NCCNc1cccc(-c2ccccc2)c1 + ClCl ⇌ NCC(Cl)Nc1cccc(-c2ccccc2)c1 + Cl", "type": "chlorination of a saturated carbon", "reaction_enthalpy_kj_per_mol": -150, "delta_g_kj_per_mol": -145}
{"reaction": "NCCNc1cccc(C(=O)O)c1 + CN ⇌ CNC(=O)c1cccc(NCCN)c1 + O", "type": "condensation of the acid with methylamine", "reaction_enthalpy_kj_per_mol": -25, "delta_g_kj_per_mol": -22}
{"reaction": "NCCNc1cccc(C2CC2)c1 + ClCl ⇌ NCC(Cl)Nc1cccc(C2CC2)c1 + Cl", "type": "chlorination of a saturated carbon", "reaction_enthalpy_kj_per_mol": -151, "delta_g_kj_per_mol": -146}
{"reaction": "NCCNc1cccc(CN)c1 + ClCl ⇌ NCCNc1cccc(C(N)Cl)c1 + Cl", "type": "chlorination of a saturated carbon", "reaction_enthalpy_kj_per_mol": -144, "delta_g_kj_per_mol": -139}